# Computed electron affinities of radicals (isolated molecules, 298.15 K, ±0.019 eV)

radical	anion	electron affinity (eV)
C=Cc1ccc(C[NH])o1	C=Cc1ccc(C[NH-])o1	1.057
CNC1=NC=C(C)[N]1	CNc1ncc(C)[n-]1	1.730
O=C1[CH]CCN1Br	O=C1[CH-]CCN1Br	1.975
OCC(O)C[S]	OCC(O)C[S-]	2.629
[C]#Cc1cnns1	[C-]#Cc1cnns1	3.918